# Enthalpies of homolysis of O=[N+]([O-])CC=Cc1cccc(Cl)c1 (computed, isolated molecules, 298.15 K, from a machine-learned potential, ±0.6 kcal/mol)

bond	radicals formed	enthalpy of homolysis (kcal/mol)
C-C	[CH2][N+](=O)[O-] + [CH]=Cc1cccc(Cl)c1	100.6
C-C	[CH]=CC[N+](=O)[O-] + Clc1c[c]ccc1	117.2
C-Cl	O=[N+]([O-])CC=Cc1c[c]ccc1 + [Cl]	96.7
C-H	O=[N+]([O-])[CH]C=Cc1cccc(Cl)c1 + [H]	79.3
C-H	O=[N+]([O-])C[C]=Cc1cccc(Cl)c1 + [H]	111.1
C-H	O=[N+]([O-])CC=[C]c1cccc(Cl)c1 + [H]	104.8
C-H	O=[N+]([O-])CC=Cc1[c]ccc(Cl)c1 + [H]	113.0
C-H	O=[N+]([O-])CC=Cc1c[c]cc(Cl)c1 + [H]	113.1
C-H	O=[N+]([O-])CC=Cc1cc[c]c(Cl)c1 + [H]	115.0
C-H	O=[N+]([O-])CC=Cc1[c]c(Cl)ccc1 + [H]	114.1
C-N	O=[N+][O-] + [CH2]C=Cc1cccc(Cl)c1	41.2